Vibrations of CC(=O)[C@H]1CSC[C@H](C(N)=O)C1, C8H13NO2S (calculated, gas phase, harmonic)

Vibrational wavenumbers, cm⁻¹: 42, 49, 71, 111, 125, 174, 202, 238, 280, 290, 345, 363, 405, 464, 500, 528, 580, 593, 602, 656, 697, 751, 766, 800, 860, 872, 893, 933, 964, 998, 1025, 1064, 1088, 1118, 1130, 1161, 1190, 1215, 1252, 1274, 1279, 1322, 1330, 1352, 1375, 1382, 1402, 1407, 1470, 1470, 1474, 1485, 1497, 1631, 1753, 1769, 3026, 3039, 3044, 3044, 3055, 3066, 3106, 3109, 3117, 3122, 3165, 3534, 3681
Zero-point energy: 130.3 kcal/mol
Entropy at 298.15 K (vibrations below 60 cm^-1 counted as 60): 464.6 J/(mol K)
Rotational constants (GHz): 1.077, 0.666, 0.483